Bonds broken and formed (computed, isolated molecules, 298.15 K, bond dissociation enthalpies in kcal/mol, from a machine-learned potential, ±0.6 kcal/mol)

COCC(C)(C)[N+](=O)[O-] + Cl (hydrogen chloride) → COCCl + CC(C)[N+](=O)[O-]: ΔH 7.0 kcal/mol
  broken: C-C in COCC(C)(C)[N+](=O)[O-] 80.5, Cl-H in Cl (hydrogen chloride) 103.0
  formed: C-Cl in COCCl 83.4, C-H in CC(C)[N+](=O)[O-] 93.1

C=C(C(=O)OC)C1CC1 + ClCl (chlorine) → Cl (hydrogen chloride) + C=C(C(=O)OC)C1(Cl)CC1: ΔH -27.8 kcal/mol
  broken: H-C in C=C(C(=O)OC)C1CC1 95.8, Cl-Cl in ClCl (chlorine) 57.8
  formed: H-Cl in Cl (hydrogen chloride) 103.0, C-Cl in C=C(C(=O)OC)C1(Cl)CC1 78.4

CC(=O)Nc1ccc(C2CC2)nc1 + OO (hydrogen peroxide) → Oc1ccc(C2CC2)nc1 + CC(=O)NO: ΔH -20.7 kcal/mol
  broken: C-N in CC(=O)Nc1ccc(C2CC2)nc1 109.0, O-O in OO (hydrogen peroxide) 50.1
  formed: C-O in Oc1ccc(C2CC2)nc1 109.5, N-O in CC(=O)NO 70.3

FC(F)(F)c1ccc(PCCCl)cc1 + BrBr (bromine) → FC(F)(F)c1ccc(Br)cc1 + ClCCPBr: ΔH -19.1 kcal/mol
  broken: C-P in FC(F)(F)c1ccc(PCCCl)cc1 85.5, Br-Br in BrBr (bromine) 46.0
  formed: C-Br in FC(F)(F)c1ccc(Br)cc1 81.8, P-Br in ClCCPBr 68.8